Computed electron affinities of radicals (gas phase, 298.15 K, machine-learned potential, ±0.5 kcal/mol)

radical: anion | electron affinity (kcal/mol)
N#C[CH]c1ccc(C(N)=O)cc1: N#C[CH-]c1ccc(C(N)=O)cc1 | 56.3
N#CCc1ccc(C([NH])=O)cc1: N#CCc1ccc(C([NH-])=O)cc1 | 75.8
[C]#CC(N)C(=O)NCN(C)C: [C-]#CC(N)C(=O)NCN(C)C | 84.6
C#C[C](N)C(=O)NCN(C)C: C#C[C-](N)C(=O)NCN(C)C | 29.9
C#CC([NH])C(=O)NCN(C)C: C#CC([NH-])C(=O)NCN(C)C | 44.1
C#CC(N)C(=O)[N]CN(C)C: C#CC(N)C(=O)[N-]CN(C)C | 72.5
CC(C)c1cccc(C=C[CH]C=O)c1: CC(C)c1cccc(C=C[CH-]C=O)c1 | 47.7
C=CCOC(=O)C1=CC(OC(F)(F)F)=C[N]1: C=CCOC(=O)c1cc(OC(F)(F)F)c[n-]1 | 73.6
CN(C)c1cccc2c1[N]C(C(N)=O)=C2: CN(C)c1cccc2cc(C(N)=O)[n-]c12 | 61.2
C=CC[C](C=O)CSC: C=CC[C-](C=O)CSC | 48.3
CN(C)CC([O])CF: CN(C)CC([O-])CF | 53.3